Reaction enthalpies from bond strengths, calculated (gas phase, 298.15 K, bond dissociation enthalpies in kJ/mol, machine-learned potential, ±2 kJ/mol):

Brc1ncc[nH]1 + ClCl (chlorine) → Cl (hydrogen chloride) + Clc1c[nH]c(Br)n1
Broken: H-C in Brc1ncc[nH]1 493.9, Cl-Cl in ClCl (chlorine) 242.0
Formed: H-Cl in Cl (hydrogen chloride) 431.1, C-Cl in Clc1c[nH]c(Br)n1 417.6
ΔH = 735.9 - 848.7 = -112.8 kJ/mol

C#Cc1c[nH]c(C)n1 + N (ammonia) → Cc1nc(N)c[nH]1 + C#C (acetylene)
Broken: C-C in C#Cc1c[nH]c(C)n1 604.4, N-H in N (ammonia) 448.6
Formed: C-N in Cc1nc(N)c[nH]1 452.1, C-H in C#C (acetylene) 557.2
ΔH = 1053.0 - 1009.3 = 43.7 kJ/mol